## Computed conformers (gas phase, atoms numbered as in the SMILES, hydrogens last, from a machine-learned potential, ±0.1 kcal/mol)

### C#CC[C@@H](O)[C@@H](O)CC1CCC1

conformer: shape | ΔE (kcal/mol)
- 1: C2-C3-C4-O5 54°; C3-C4-O5-H17 -49°; C3-C4-C6-O7 -64°; C4-C6-O7-H19 -49°; C4-C6-C8-C9 58°; hydrogen bond O7-H···O5 2.21 Å | 0.00
- 2: C2-C3-C4-O5 53°; C3-C4-O5-H17 -48°; C3-C4-C6-O7 -64°; C4-C6-O7-H19 -50°; C4-C6-C8-C9 169°; hydrogen bond O7-H···O5 2.22 Å | 0.05
- 3: C2-C3-C4-O5 55°; C3-C4-O5-H17 -49°; C3-C4-C6-O7 -62°; C4-C6-O7-H19 -49°; C4-C6-C8-C9 63°; hydrogen bond O7-H···O5 2.23 Å | 0.34
- 4: C2-C3-C4-O5 -71°; C3-C4-O5-H17 94°; C3-C4-C6-O7 -79°; C4-C6-O7-H19 68°; C4-C6-C8-C9 171°; hydrogen bond O5-H···O7 2.10 Å | 1.00
- 5: C2-C3-C4-O5 62°; C3-C4-O5-H17 -61°; C3-C4-C6-O7 176°; C4-C6-O7-H19 50°; C4-C6-C8-C9 179°; hydrogen bond O7-H···O5 2.26 Å | 1.20

### C#CC[C@@H](O)[C@H](O)CC1CCC1

- 1: C2-C3-C4-O5 55°; C3-C4-O5-H17 -47°; C3-C4-C6-O7 -63°; C4-C6-O7-H19 -51°; C4-C6-C8-C9 -176° | 0.00
- 2: C2-C3-C4-O5 55°; C3-C4-O5-H17 -47°; C3-C4-C6-O7 -59°; C4-C6-O7-H19 -56°; C4-C6-C8-C9 -62° | 0.39
- 3: C2-C3-C4-O5 170°; C3-C4-O5-H17 80°; C3-C4-C6-O7 -68°; C4-C6-O7-H19 -169°; C4-C6-C8-C9 -71°; hydrogen bond O5-H···O7 2.16 Å | 1.12
- 4: C2-C3-C4-O5 -70°; C3-C4-O5-H17 94°; C3-C4-C6-O7 -81°; C4-C6-O7-H19 66°; C4-C6-C8-C9 -179°; hydrogen bond O5-H···O7 2.10 Å | 1.15
- 5: C2-C3-C4-O5 -70°; C3-C4-O5-H17 94°; C3-C4-C6-O7 -81°; C4-C6-O7-H19 67°; C4-C6-C8-C9 -178°; hydrogen bond O5-H···O7 2.09 Å | 1.50

### C#C[C@@H](NC(=O)c1ccccc1)C1CC1

- 1: C2-C3-N4-C5 -159°; C3-N4-C5-O6 6°; N4-C5-C7-C8 159°; C2-C3-C13-C14 33° | 0.00
- 2: C2-C3-N4-C5 -140°; C3-N4-C5-O6 -3°; N4-C5-C7-C8 -157°; C2-C3-C13-C14 87° | 0.10
- 3: C2-C3-N4-C5 -88°; C3-N4-C5-O6 -7°; N4-C5-C7-C8 21°; C2-C3-C13-C14 -42° | 0.47
- 4: C2-C3-N4-C5 -136°; C3-N4-C5-O6 -6°; N4-C5-C7-C8 24°; C2-C3-C13-C14 -157° | 0.75

### N#C[C@@](N)(CCO)CC(F)(F)F

- 1: C2-C3-N4-H13 69°; C2-C3-C5-C6 -48°; C3-C5-C6-O7 -63°; C5-C6-O7-H19 173°; C2-C3-C8-C9 -66°; hydrogen bond N4-H···O7 2.06 Å | 0.00
- 2: C2-C3-N4-H13 57°; C2-C3-C5-C6 -180°; C3-C5-C6-O7 68°; C5-C6-O7-H19 -52°; C2-C3-C8-C9 -65°; hydrogen bond O7-H···N4 2.07 Å | 0.31
- 3: C2-C3-N4-H13 -57°; C2-C3-C5-C6 -57°; C3-C5-C6-O7 -72°; C5-C6-O7-H19 56°; C2-C3-C8-C9 -172°; hydrogen bond O7-H···N4 2.09 Å | 0.39
- 4: C2-C3-N4-H13 -173°; C2-C3-C5-C6 -47°; C3-C5-C6-O7 -60°; C5-C6-O7-H19 173°; C2-C3-C8-C9 -169°; hydrogen bond N4-H···O7 2.14 Å | 1.08
- 5: C2-C3-N4-H13 67°; C2-C3-C5-C6 -54°; C3-C5-C6-O7 -65°; C5-C6-O7-H19 -68°; C2-C3-C8-C9 -168°; hydrogen bond N4-H···O7 2.12 Å | 1.28

### C=CCO[C@@]1(C#N)CCCc2cnc(OCC(=O)OC)nc21

- 1: C1-C2-C3-O4 2°; C2-C3-O4-C5 -170°; C3-O4-C5-C6 60°; N13-C14-O15-C16 -176°; C14-O15-C16-C17 66° | 0.00
- 2: C1-C2-C3-O4 124°; C2-C3-O4-C5 -171°; C3-O4-C5-C6 59°; N13-C14-O15-C16 -177°; C14-O15-C16-C17 67° | 0.18
- 3: C1-C2-C3-O4 3°; C2-C3-O4-C5 178°; C3-O4-C5-C6 34°; N13-C14-O15-C16 -180°; C14-O15-C16-C17 -69° | 1.59
- 4: C1-C2-C3-O4 128°; C2-C3-O4-C5 -71°; C3-O4-C5-C6 69°; N13-C14-O15-C16 10°; C14-O15-C16-C17 70° | 3.19
- 5: C1-C2-C3-O4 1°; C2-C3-O4-C5 -170°; C3-O4-C5-C6 -45°; N13-C14-O15-C16 -6°; C14-O15-C16-C17 -69° | 4.56

### COCC[C@@H]1CC[C@@H](OC(F)(F)F)[C@H]1O

- 1: C1-O2-C3-C4 -180°; O2-C3-C4-C5 -59°; C3-C4-C5-C6 -62°; C7-C8-O9-C10 -100°; C8-O9-C10-F11 177° | 0.00
- 2: C1-O2-C3-C4 180°; O2-C3-C4-C5 62°; C3-C4-C5-C6 -76°; C7-C8-O9-C10 -100°; C8-O9-C10-F11 56° | 0.09
- 3: C1-O2-C3-C4 -177°; O2-C3-C4-C5 56°; C3-C4-C5-C6 -179°; C7-C8-O9-C10 -101°; C8-O9-C10-F11 176° | 0.14
- 4: C1-O2-C3-C4 -75°; O2-C3-C4-C5 -68°; C3-C4-C5-C6 -174°; C7-C8-O9-C10 -107°; C8-O9-C10-F11 -63°; hydrogen bond O15-H···O2 1.83 Å | 0.30
- 5: C1-O2-C3-C4 180°; O2-C3-C4-C5 52°; C3-C4-C5-C6 39°; C7-C8-O9-C10 -99°; C8-O9-C10-F11 176° | 1.20